Tautomers (calculated, isolated molecules, 298.15 K, machine-learned potential, ±0.4 kcal/mol)

| tautomer A | tautomer B | ΔH (A to B) (kcal/mol) | ΔG (A to B) (kcal/mol) | B at equilibrium (%) |
| --- | --- | --- | --- | --- |
| CC(=O)CCSCS | CC(O)=CCSCS | 9.5 | 9.4 | <1 |
| CC(=O)CCSCS | C=C(O)CCSCS | 13.4 | 13.2 | <1 |
| CC(=O)CSCC(=O)O | C=C(O)CSC=C(O)O | 29.6 | 29.6 | <1 |
| CC(=O)CSCC(=O)O | C=C(O)CSCC(=O)O | 10.2 | 10.5 | <1 |
| CC(=O)CSCC(=O)O | CC(O)=CSC=C(O)O | 26.8 | 26.1 | <1 |
| CC(=O)CSCC(=O)O | CC(=O)CSC=C(O)O | 16.4 | 15.8 | <1 |
| CC(=O)CSCC(C)(C)C | C=C(O)CSCC(C)(C)C | 10.2 | 11.0 | <1 |
| CC(=O)CSCC(C)(C)C | CC(O)=CSCC(C)(C)C | 5.7 | 6.2 | <1 |
| CC(=O)CSCC(C)=O | CC(O)=CSC=C(C)O | 12.2 | 13.1 | <1 |
| CC(=O)CSCC(C)=O | C=C(O)CSCC(=C)O | 22.3 | 23.2 | <1 |
| CC(=O)CSCC(C)=O | CC(=O)CSC=C(C)O | 5.0 | 5.2 | <1 |
| CC(=O)CSCC(C)=O | C=C(O)CSCC(C)=O | 9.4 | 10.7 | <1 |